**Computed effects of one substituent (gas phase, 298.15 K, ±2 kJ/mol)**

Bond dissociation enthalpy

substituent,molecule,product,bond dissociation enthalpy (kJ/mol)
2-hydroxyethyl,OCCC(Cl)CCCc1ccccc1,OCCC(Cl)[CH]CCc1ccccc1 + [H],402
ethyl,CCC(Cl)CCCc1ccccc1,CCC(Cl)[CH]CCc1ccccc1 + [H],408
chloromethyl,ClCC(Cl)CCCc1ccccc1,ClCC(Cl)[CH]CCc1ccccc1 + [H],409
methyl,CC(Cl)CCCc1ccccc1,CC(Cl)[CH]CCc1ccccc1 + [H],410
allyl,C=CCC(Cl)CCCc1ccccc1,C=CCC(Cl)[CH]CCc1ccccc1 + [H],412

substituent,molecule,product,bond dissociation enthalpy (kJ/mol)
tert-butyl,COC(=O)c1ccc2cc(C(C)(C)C)oc2c1,COC(=O)c1[c]c2oc(C(C)(C)C)cc2cc1 + [H],485
acetoxy,COC(=O)c1ccc2cc(OC(C)=O)oc2c1,COC(=O)c1[c]c2oc(OC(C)=O)cc2cc1 + [H],486
ethynyl,C#Cc1cc2ccc(C(=O)OC)cc2o1,C#Cc1cc2ccc(C(=O)OC)[c]c2o1 + [H],486
methoxycarbonyl,COC(=O)c1ccc2cc(C(=O)OC)oc2c1,COC(=O)c1[c]c2oc(C(=O)OC)cc2cc1 + [H],487
bromo,COC(=O)c1ccc2cc(Br)oc2c1,COC(=O)c1[c]c2oc(Br)cc2cc1 + [H],487

Deprotonation enthalpy

substituent,molecule,product,deprotonation enthalpy (kJ/mol)
nitro,N#CCC(=O)C[N+](=O)[O-],N#C[CH-]C(=O)C[N+](=O)[O-],1345
carbamoyl,N#CCC(=O)CC(N)=O,N#C[CH-]C(=O)CC(N)=O,1376
fluoro,N#CCC(=O)CF,N#C[CH-]C(=O)CF,1385
acetyl,CC(=O)CC(=O)CC#N,CC(=O)CC(=O)[CH-]C#N,1387
dimethylamino,CN(C)CC(=O)CC#N,CN(C)CC(=O)[CH-]C#N,1407